Proton affinities (calculated, gas phase, 298.15 K, ±2 kJ/mol)

**CC(C)n1cnnc1Br**

ion formed: atom | proton affinity (kJ/mol)
CC(C)n1cn[nH+]c1Br: N | 936.8
CC(C)n1c[nH+]nc1Br: N | 934.6

**NC1CC(Cc2ccccc2)C(=O)O1**

[NH3+]C1CC(Cc2ccccc2)C(=O)O1: N | 908.8

**CC#Cc1cccnc1-c1ccc(F)cc1**

CC#Cc1ccc[nH+]c1-c1ccc(F)cc1: N | 956.5